# Bond lengths and angles (computed, isolated molecules, atoms numbered as in the SMILES, hydrogens last)

## CC(=O)O[C@H]1C[C@H]1/C=C\O

bond: length (Å)
- C1-C2: 1.496
- C2=O3: 1.207
- C2-O4: 1.345
- O4-C5: 1.411
- C5-C6: 1.483
- C6-C7: 1.512
- C7-C8: 1.483
- C8=C9: 1.338
- C9-O10: 1.354
- C7-C5: 1.506
- C1-H11: 1.084
- C1-H12: 1.089
- C1-H13: 1.087
- C5-H14: 1.079
- C6-H15: 1.079
- C6-H16: 1.080
- C7-H17: 1.084
- C8-H18: 1.081
- C9-H19: 1.081
- O10-H20: 0.968

angle: value (degrees)
- C1-C2-O3: 125.4
- C1-C2-O4: 111.3
- O3-C2-O4: 123.2
- C2-O4-C5: 114.2
- O4-C5-C6: 115.6
- O4-C5-C7: 118.2
- C6-C5-C7: 60.8
- C5-C6-C7: 60.3
- C6-C7-C8: 119.7
- C6-C7-C5: 58.9
- C8-C7-C5: 121.8
- C7-C8-C9: 123.4
- C8-C9-O10: 126.1

## CC(=O)O[C@H]1C[C@@H]1/C=C\O

bond: length (Å)
- C1-C2: 1.496
- C2=O3: 1.208
- C2-O4: 1.341
- O4-C5: 1.418
- C5-C6: 1.484
- C6-C7: 1.516
- C7-C8: 1.482
- C8=C9: 1.339
- C9-O10: 1.345
- C7-C5: 1.497
- C1-H11: 1.088
- C1-H12: 1.088
- C1-H13: 1.083
- C5-H14: 1.080
- C6-H15: 1.079
- C6-H16: 1.079
- C7-H17: 1.084
- C8-H18: 1.081
- C9-H19: 1.081
- O10-H20: 0.972

angle: value (degrees)
- C1-C2-O3: 124.9
- C1-C2-O4: 111.6
- O3-C2-O4: 123.5
- C2-O4-C5: 115.0
- O4-C5-C6: 114.7
- O4-C5-C7: 118.2
- C6-C5-C7: 61.1
- C5-C6-C7: 59.9
- C6-C7-C8: 119.3
- C6-C7-C5: 59.0
- C8-C7-C5: 119.5
- C7-C8-C9: 124.9
- C8-C9-O10: 127.8

## OCC[C@H]1CCS[C@@H]([C@@H](O)F)S1

bond: length (Å)
- O1-C2: 1.422
- C2-C3: 1.515
- C3-C4: 1.527
- C4-C5: 1.523
- C5-C6: 1.524
- C6-S7: 1.807
- S7-C8: 1.811
- C8-C9: 1.522
- C9-O10: 1.372
- C9-F11: 1.382
- C8-S12: 1.802
- S12-C4: 1.820
- O1-H13: 0.958
- C2-H14: 1.093
- C2-H15: 1.092
- C3-H16: 1.093
- C3-H17: 1.091
- C4-H18: 1.092
- C5-H19: 1.093
- C5-H20: 1.092
- C6-H21: 1.089
- C6-H22: 1.092
- C8-H23: 1.092
- C9-H24: 1.088
- O10-H25: 0.965

angle: value (degrees)
- O1-C2-C3: 108.0
- C2-C3-C4: 113.7
- C3-C4-C5: 113.0
- C3-C4-S12: 105.7
- C5-C4-S12: 112.6
- C4-C5-C6: 114.2
- C5-C6-S7: 113.6
- C6-S7-C8: 96.2
- S7-C8-C9: 109.9
- S7-C8-S12: 113.0
- C9-C8-S12: 111.1
- C8-C9-O10: 112.6
- C8-C9-F11: 108.5
- O10-C9-F11: 110.2

## C#CCCN(C)C=C

bond: length (Å)
- C1#C2: 1.205
- C2-C3: 1.459
- C3-C4: 1.537
- C4-N5: 1.447
- N5-C6: 1.444
- N5-C7: 1.382
- C7=C8: 1.341
- C1-H9: 1.061
- C3-H10: 1.091
- C3-H11: 1.091
- C4-H12: 1.090
- C4-H13: 1.090
- C6-H14: 1.088
- C6-H15: 1.089
- C6-H16: 1.097
- C7-H17: 1.084
- C8-H18: 1.078
- C8-H19: 1.079

angle: value (degrees)
- C1-C2-C3: 177.4
- C2-C3-C4: 111.3
- C3-C4-N5: 113.7
- C4-N5-C6: 116.3
- C4-N5-C7: 116.5
- C6-N5-C7: 117.0
- N5-C7-C8: 126.9

## CC(=O)Nc1cc(S)nc(C(C)C)c1

bond: length (Å)
- C1-C2: 1.509
- C2=O3: 1.212
- C2-N4: 1.377
- N4-C5: 1.396
- C5:C6: 1.387
- C6:C7: 1.397
- C7-S8: 1.763
- C7:N9: 1.328
- N9:C10: 1.343
- C10-C11: 1.508
- C11-C12: 1.526
- C11-C13: 1.527
- C10:C14: 1.383
- C14:C5: 1.400
- C1-H15: 1.088
- C1-H16: 1.090
- C1-H17: 1.084
- N4-H18: 1.005
- C6-H19: 1.076
- S8-H20: 1.337
- C11-H21: 1.093
- C12-H22: 1.090
- C12-H23: 1.089
- C12-H24: 1.090
- C13-H25: 1.090
- C13-H26: 1.089
- C13-H27: 1.090
- C14-H28: 1.083

angle: value (degrees)
- C1-C2-O3: 122.6
- C1-C2-N4: 113.8
- O3-C2-N4: 123.6
- C2-N4-C5: 128.3
- N4-C5-C6: 123.9
- N4-C5-C14: 117.4
- C6-C5-C14: 118.7
- C5-C6-C7: 117.0
- C6-C7-S8: 117.3
- C6-C7-N9: 125.1
- S8-C7-N9: 117.7
- C7-N9-C10: 117.3
- N9-C10-C11: 116.2
- N9-C10-C14: 122.4

## O=C(O)C/C=C/CCO

bond: length (Å)
- O1=C2: 1.205
- C2-O3: 1.345
- C2-C4: 1.510
- C4-C5: 1.493
- C5=C6: 1.332
- C6-C7: 1.493
- C7-C8: 1.532
- C8-O9: 1.411
- O3-H10: 0.966
- C4-H11: 1.089
- C4-H12: 1.092
- C5-H13: 1.084
- C6-H14: 1.087
- C7-H15: 1.091
- C7-H16: 1.090
- C8-H17: 1.095
- C8-H18: 1.088
- O9-H19: 0.965

angle: value (degrees)
- O1-C2-O3: 122.6
- O1-C2-C4: 125.5
- O3-C2-C4: 111.9
- C2-C4-C5: 110.2
- C4-C5-C6: 123.4
- C5-C6-C7: 123.3
- C6-C7-C8: 109.2
- C7-C8-O9: 112.4